Reaction enthalpies from bond strengths (computed, isolated molecules, 298.15 K, bond dissociation enthalpies in kJ/mol, from a machine-learned potential, ±2 kJ/mol):

C#CCC(=O)C=CO + N (ammonia) -> NO (hydroxylamine) + C#CCC(=O)C=C: ΔH 221.8 kJ/mol
  broken: O-C in C#CCC(=O)C=CO 503.0, N-H in N (ammonia) 448.6
  formed: O-N in NO (hydroxylamine) 265.9, C-H in C#CCC(=O)C=C 463.9

C#CCC(O)=CC(=O)CC(=O)OC + Cl (hydrogen chloride) -> C#CCl (chloroacetylene) + COC(=O)CC(=O)C=C(C)O: ΔH 65.5 kJ/mol
  broken: C-C in C#CCC(O)=CC(=O)CC(=O)OC 473.4, Cl-H in Cl (hydrogen chloride) 431.1
  formed: C-Cl in C#CCl (chloroacetylene) 458.6, C-H in COC(=O)CC(=O)C=C(C)O 380.4

C#CCC(O)=CC(=O)Cc1ccccc1 + Cl (hydrogen chloride) -> C#CCl (chloroacetylene) + CC(O)=CC(=O)Cc1ccccc1: ΔH 64.0 kJ/mol
  broken: C-C in C#CCC(O)=CC(=O)Cc1ccccc1 472.3, Cl-H in Cl (hydrogen chloride) 431.1
  formed: C-Cl in C#CCl (chloroacetylene) 458.6, C-H in CC(O)=CC(=O)Cc1ccccc1 380.8